# Computed enthalpies of isomers (isolated molecules, 298.15 K, ±0.9 kJ/mol)

## C9H18N2O5S

isomer	relative enthalpy (kJ/mol)
CO[C@]1(S(N)(=O)=O)C[C@]1(/C=N\O)OC(C)(C)C	20.5
CO[C@]1(S(N)(=O)=O)C[C@]1(/C=N/O)OC(C)(C)C	3.4
CO[C@]1(S(N)(=O)=O)C[C@@]1(/C=N\O)OC(C)(C)C	2.3
CO[C@]1(S(N)(=O)=O)C[C@@]1(/C=N/O)OC(C)(C)C	0.0

## C6H8N2O2

isomer	relative enthalpy (kJ/mol)
CC(=O)O[C@H]1C[N@@]1CC#N	14.3
CC(=O)O[C@H]1C[N@]1CC#N	0.0

## C6H11ClO3S

isomer	relative enthalpy (kJ/mol)
CS(=O)(=O)[C@H](O)C[C@@H]1C[C@H]1Cl	1.3
CS(=O)(=O)[C@H](O)C[C@H]1C[C@@H]1Cl	1.2
CS(=O)(=O)[C@H](O)C[C@@H]1C[C@@H]1Cl	0.4
CS(=O)(=O)[C@H](O)C[C@H]1C[C@H]1Cl	0.0